## Computed bonds broken and formed (isolated molecules, 298.15 K, bond dissociation enthalpies in kcal/mol, ±0.5 kcal/mol)

N#CCN=CCO + chlorine, ClCl → hydrogen chloride, Cl + N#CCN=CC(O)Cl: ΔH -31.7 kcal/mol
  broken: H-C in N#CCN=CCO 78.4, Cl-Cl in chlorine, ClCl 57.8
  formed: H-Cl in hydrogen chloride, Cl 103.0, C-Cl in N#CCN=CC(O)Cl 64.9

CN=C(C)O + hydrogen peroxide, OO → CN=C(O)O + methanol, CO: ΔH -56.0 kcal/mol
  broken: C-C in CN=C(C)O 95.1, O-O in hydrogen peroxide, OO 50.1
  formed: C-O in CN=C(O)O 109.4, C-O in methanol, CO 91.8

CB(C)CCC#N + chloromethane, CCl → methane, C + CB(C)CC(Cl)C#N: ΔH -0.7 kcal/mol
  broken: H-C in CB(C)CCC#N 91.2, C-Cl in chloromethane, CCl 83.6
  formed: H-C in methane, C 104.7, C-Cl in CB(C)CC(Cl)C#N 70.8

C#Cc1nc(Br)co1 + chloromethane, CCl → methane, C + C#Cc1nc(Br)c(Cl)o1: ΔH -0.6 kcal/mol
  broken: H-C in C#Cc1nc(Br)co1 123.0, C-Cl in chloromethane, CCl 83.6
  formed: H-C in methane, C 104.7, C-Cl in C#Cc1nc(Br)c(Cl)o1 102.5